**Isomers of C9H15NO2S, calculated (isolated molecules, 298.15 K, from a machine-learned potential, ±0.01 eV)**

| isomer | enthalpy above the lowest of these (eV) |
| --- | --- |
| COC(=O)[C@@]12CCCC[C@H]1NCS2 | 0.000 |
| COC(=O)[C@@]12CCCC[C@@H]1NCS2 | 0.025 |